## Calculated reaction energies (isolated molecules, 298.15 K, from a machine-learned potential, ±4 kJ/mol)

reaction: ΔH (kJ/mol); ΔG (kJ/mol)
NCCNS(=O)(=O)c1cccc(C(F)(F)F)c1 + chlorine, ClCl = NCC(Cl)NS(=O)(=O)c1cccc(C(F)(F)F)c1 + hydrogen chloride, Cl: -137.7; -132.8
NCCNS(=O)(=O)c1cccc(C(F)(F)F)c1 + nitric acid, O[N+](=O)[O-] = NCCNS(=O)(=O)c1cccc(C(F)(F)F)c1[N+](=O)[O-] + water, O: -77.7; -69.5
NCCNS(=O)(=O)c1cccc(C(F)(F)F)c1 + methane, C = Cc1cccc(S(=O)(=O)NCCN)c1 + fluoroform, FC(F)F: 16.3; 5.0
NCCNS(=O)(=O)c1cccc(C(F)(F)F)c1 + chlorine, ClCl = NCCNS(=O)(=O)c1cccc(C(F)(F)F)c1Cl + hydrogen chloride, Cl: -90.3; -86.7
NCCNS(=O)(=O)c1cccc(C(F)(F)F)c1 + chlorine, ClCl = NC(Cl)CNS(=O)(=O)c1cccc(C(F)(F)F)c1 + hydrogen chloride, Cl: -142.0; -137.8
NCCNS(=O)(=O)c1cccc(C(F)(F)F)c1 + chlorine, ClCl = NCCNS(=O)(=O)c1cc(C(F)(F)F)ccc1Cl + hydrogen chloride, Cl: -110.0; -106.8
NCCNS(=O)(=O)c1cccc(C(F)(F)F)c1 + nitric acid, O[N+](=O)[O-] = NCCNS(=O)(=O)c1cc(C(F)(F)F)ccc1[N+](=O)[O-] + water, O: -92.1; -85.1
NCCNS(=O)(=O)c1cccc(C(F)(F)F)c1 + methane, C = ethylamine, CCN + CNS(=O)(=O)c1cccc(C(F)(F)F)c1: 29.3; 17.5